Computed proton affinities (isolated molecules, 298.15 K, ±0.6 kcal/mol)

**CC(=O)c1cccc2cc(C(C)C)[nH]c12**

ion formed: atom; proton affinity (kcal/mol)
CC(=[OH+])c1cccc2cc(C(C)C)[nH]c12: O; 212.6

**CC(=O)c1cccc2cc(C3CC3)[nH]c12**

CC(=[OH+])c1cccc2cc(C3CC3)[nH]c12: O; 212.7

**CC(=O)c1cccc2cc(C=O)[nH]c12**

CC(=O)c1cccc2cc(C=[OH+])[nH]c12: O; 210.0
CC(=[OH+])c1cccc2cc(C=O)[nH]c12: O; 202.3

**CC(=O)c1cccc2cc(CN)[nH]c12**

CC(=O)c1cccc2cc(C[NH3+])[nH]c12: N; 219.1
CC(=[OH+])c1cccc2cc(CN)[nH]c12: O; 215.2

**CC(=O)c1cccc2cc(CO)[nH]c12**

CC(=[OH+])c1cccc2cc(CO)[nH]c12: O; 212.7

**CC(=O)c1cccc2cc(Cl)[nH]c12**

CC(=[OH+])c1cccc2cc(Cl)[nH]c12: O; 207.3